## Conformers, computed (isolated molecules, atoms numbered as in the SMILES, hydrogens last, machine-learned potential, ±0.1 kcal/mol)

### C1CCN[C@H]2NCN[C@H]3CCCC[C@@]23CC1

conformer	shape	ΔE (kcal/mol)
1	N4 on C5 equatorial; C10 on C9 equatorial; C13 on C14 axial; C15 on C14 equatorial; N8 on C9 axial; C15 on C14 axial; C5 on C14 equatorial	0.00
2	N4 on C5 equatorial; C10 on C9 equatorial; C13 on C14 axial; C15 on C14 equatorial; N8 on C9 axial; C15 on C14 axial; C5 on C14 equatorial	0.93
3	N4 on C5 equatorial; C10 on C9 equatorial; C13 on C14 axial; C15 on C14 equatorial; N8 on C9 axial; C15 on C14 axial; C5 on C14 equatorial	4.66
4	differs in other angles	5.19
5	differs in other angles	6.71

### C1CCN[C@H]2NCN[C@@H]3CCCC[C@@]23CC1

conformer	shape	ΔE (kcal/mol)
1	differs in other angles	0.00
2	differs in other angles	1.68
3	differs in other angles	2.38
4	differs in other angles	2.45
5	differs in other angles	4.31

### C1CCN[C@H]2OCCC[C@H]2CC1

conformer	shape	ΔE (kcal/mol)
1	N4 on C5 equatorial; C11 on C10 axial	0.00
2	N4 on C5 axial; C11 on C10 equatorial	2.84
3	differs in other angles	4.44
4	differs in other angles	6.95
5	differs in other angles	7.59